# Calculated reaction energies (isolated molecules, 298.15 K, ±2 to 4 kJ/mol)

{"reaction": "Cc1ccc(CC(=O)N(C)CCC#N)cc1 + ClCl -> Cc1ccc(C(Cl)C(=O)N(C)CCC#N)cc1 + Cl", "reaction_enthalpy_kj_per_mol": -109, "delta_g_kj_per_mol": -106}
{"reaction": "Cc1ccc(CC(=O)N(C)CCC#N)cc1 + C -> CC#N + CCN(C)C(=O)Cc1ccc(C)cc1", "reaction_enthalpy_kj_per_mol": 10, "delta_g_kj_per_mol": 3}
{"reaction": "Cc1ccc(CC(=O)N(C)CCC#N)cc1 + ClCl -> Cc1ccc(CC(=O)N(C)CCC#N)c(Cl)c1 + Cl", "reaction_enthalpy_kj_per_mol": -127, "delta_g_kj_per_mol": -123}
{"reaction": "Cc1ccc(CC(=O)N(C)CCC#N)cc1 + O[N+](=O)[O-] -> Cc1ccc(CC(=O)N(C)CCC#N)cc1[N+](=O)[O-] + O", "reaction_enthalpy_kj_per_mol": -122, "delta_g_kj_per_mol": -109}
{"reaction": "Cc1ccc(CC(=O)N(C)CCC#N)cc1 + O[N+](=O)[O-] -> Cc1ccc(CC(=O)N(C)CCC#N)c([N+](=O)[O-])c1 + O", "reaction_enthalpy_kj_per_mol": -125, "delta_g_kj_per_mol": -115}
{"reaction": "Cc1ccc(CC(=O)N(C)CCC#N)cc1 + ClCl -> Cc1ccc(CC(=O)N(C)C(Cl)CC#N)cc1 + Cl", "reaction_enthalpy_kj_per_mol": -113, "delta_g_kj_per_mol": -109}
{"reaction": "Cc1ccc(CC(=O)N(C)CCC#N)cc1 + ClCl -> Cc1ccc(CC(=O)N(C)CCC#N)cc1Cl + Cl", "reaction_enthalpy_kj_per_mol": -126, "delta_g_kj_per_mol": -121}
{"reaction": "Cc1ccc(CC(=O)N(C)CCC#N)cc1 + O -> Cc1ccc(CC(=O)N(C)CCC(N)=O)cc1", "reaction_enthalpy_kj_per_mol": -72, "delta_g_kj_per_mol": -25}
{"reaction": "Cc1ccc(CN(C)C(=O)CCCl)cc1 + ClCl -> Cc1ccc(CN(C)C(=O)CCCl)cc1Cl + Cl", "reaction_enthalpy_kj_per_mol": -127, "delta_g_kj_per_mol": -121}
{"reaction": "Cc1ccc(CN(C)C(=O)CCCl)cc1 + ClCl -> Cc1ccc(CN(C)C(=O)CCCl)c(Cl)c1 + Cl", "reaction_enthalpy_kj_per_mol": -125, "delta_g_kj_per_mol": -120}
{"reaction": "Cc1ccc(CN(C)C(=O)CCCl)cc1 + O -> CNCc1ccc(C)cc1 + O=C(O)CCCl", "reaction_enthalpy_kj_per_mol": 31, "delta_g_kj_per_mol": 21}
{"reaction": "Cc1ccc(CN(C)C(=O)CCCl)cc1 + O[N+](=O)[O-] -> Cc1ccc(CN(C)C(=O)CCCl)c([N+](=O)[O-])c1 + O", "reaction_enthalpy_kj_per_mol": -120, "delta_g_kj_per_mol": -110}
{"reaction": "Cc1ccc(CN(C)C(=O)CCCl)cc1 + ClCl -> Cc1ccc(CN(CCl)C(=O)CCCl)cc1 + Cl", "reaction_enthalpy_kj_per_mol": -129, "delta_g_kj_per_mol": -124}
{"reaction": "Cc1ccc(CN(C)C(=O)CCCl)cc1 -> C=CC(=O)N(C)Cc1ccc(C)cc1 + Cl", "reaction_enthalpy_kj_per_mol": 66, "delta_g_kj_per_mol": 20}
{"reaction": "Cc1ccc(CN(C)C(=O)CCCl)cc1 + ClCl -> CN(Cc1ccc(CCl)cc1)C(=O)CCCl + Cl", "reaction_enthalpy_kj_per_mol": -114, "delta_g_kj_per_mol": -109}
{"reaction": "Cc1ccc(CN(C)C(=O)CCCl)cc1 + O -> Cc1ccc(CN(C)C(=O)CCO)cc1 + Cl", "reaction_enthalpy_kj_per_mol": 13, "delta_g_kj_per_mol": 18}
{"reaction": "C#CC=NC(=O)C[Si](C)(C)C + C -> C#CC=NC=O + CC[Si](C)(C)C", "reaction_enthalpy_kj_per_mol": 64, "delta_g_kj_per_mol": 53}
{"reaction": "C#CC=NC(=O)C[Si](C)(C)C + ClCl -> C#CC=NC(=O)C[Si](C)(C)CCl + Cl", "reaction_enthalpy_kj_per_mol": -104, "delta_g_kj_per_mol": -101}
{"reaction": "C#CC=NC(=O)C[Si](C)(C)C + [H][H] -> C=CC=NC(=O)C[Si](C)(C)C", "reaction_enthalpy_kj_per_mol": -194, "delta_g_kj_per_mol": -156}
{"reaction": "C#CC=NC(=O)C[Si](C)(C)C + ClCl -> C#CC=NC(=O)C(Cl)[Si](C)(C)C + Cl", "reaction_enthalpy_kj_per_mol": -105, "delta_g_kj_per_mol": -101}
{"reaction": "C#CC=NC(=O)C[Si](C)(C)C + C -> C#CC + C=NC(=O)C[Si](C)(C)C", "reaction_enthalpy_kj_per_mol": 19, "delta_g_kj_per_mol": 13}
{"reaction": "C#CC=NC(=O)C[Si](C)(C)C + [H][H] -> C#CCNC(=O)C[Si](C)(C)C", "reaction_enthalpy_kj_per_mol": -138, "delta_g_kj_per_mol": -100}
{"reaction": "C#CCC(=O)N=C + [H][H] -> C#CCC(=O)NC", "reaction_enthalpy_kj_per_mol": -166, "delta_g_kj_per_mol": -131}
{"reaction": "C#CCC(=O)N=C + [H][H] -> C=CCC(=O)N=C", "reaction_enthalpy_kj_per_mol": -175, "delta_g_kj_per_mol": -137}
{"reaction": "C#CCC(=O)N=C + C -> C#CC + C=NC(C)=O", "reaction_enthalpy_kj_per_mol": -2, "delta_g_kj_per_mol": -7}
{"reaction": "C#CCC(=O)N=C + ClCl -> C#CC(Cl)C(=O)N=C + Cl", "reaction_enthalpy_kj_per_mol": -95, "delta_g_kj_per_mol": -92}
{"reaction": "C#CCC(=O)N=C + C -> C#CCC + C=NC=O", "reaction_enthalpy_kj_per_mol": 40, "delta_g_kj_per_mol": 33}
{"reaction": "C#CCC(=O)N=C[N+](=O)[O-] + C -> C#CCC + O=CN=C[N+](=O)[O-]", "reaction_enthalpy_kj_per_mol": 39, "delta_g_kj_per_mol": 29}
{"reaction": "C#CCC(=O)N=C[N+](=O)[O-] + ClCl -> C#CC(Cl)C(=O)N=C[N+](=O)[O-] + Cl", "reaction_enthalpy_kj_per_mol": -89, "delta_g_kj_per_mol": -85}
{"reaction": "C#CCC(=O)N=C[N+](=O)[O-] + [H][H] -> C#CCC(=O)NC[N+](=O)[O-]", "reaction_enthalpy_kj_per_mol": -175, "delta_g_kj_per_mol": -140}
{"reaction": "C#CCC(=O)N=C[N+](=O)[O-] + C -> C#CC + CC(=O)N=C[N+](=O)[O-]", "reaction_enthalpy_kj_per_mol": 0, "delta_g_kj_per_mol": -9}
{"reaction": "C#CCC(=O)N=C[N+](=O)[O-] + [H][H] -> C=CCC(=O)N=C[N+](=O)[O-]", "reaction_enthalpy_kj_per_mol": -172, "delta_g_kj_per_mol": -136}
{"reaction": "C#CCC(=O)N=C[N+](=O)[O-] + 3 [H][H] -> C#CCC(=O)N=CN + 2 O", "reaction_enthalpy_kj_per_mol": -535, "delta_g_kj_per_mol": -520}
{"reaction": "C#CCC(=O)N=C[Si](C)(C)C + [H][H] -> C=CCC(=O)N=C[Si](C)(C)C", "reaction_enthalpy_kj_per_mol": -174, "delta_g_kj_per_mol": -138}
{"reaction": "C#CCC(=O)N=C[Si](C)(C)C + [H][H] -> C#CCC(=O)NC[Si](C)(C)C", "reaction_enthalpy_kj_per_mol": -159, "delta_g_kj_per_mol": -124}
{"reaction": "C#CCC(=O)N=C[Si](C)(C)C + C -> C#CC + CC(=O)N=C[Si](C)(C)C", "reaction_enthalpy_kj_per_mol": 0, "delta_g_kj_per_mol": -10}
{"reaction": "C#CCC(=O)N=C[Si](C)(C)C + ClCl -> C#CCC(=O)N=C[Si](C)(C)CCl + Cl", "reaction_enthalpy_kj_per_mol": -105, "delta_g_kj_per_mol": -102}
{"reaction": "C#CCC(=O)N=C[Si](C)(C)C + ClCl -> C#CC(Cl)C(=O)N=C[Si](C)(C)C + Cl", "reaction_enthalpy_kj_per_mol": -95, "delta_g_kj_per_mol": -91}
{"reaction": "C#CCC(=O)N=C[Si](C)(C)C + C -> C#C + CCC(=O)N=C[Si](C)(C)C", "reaction_enthalpy_kj_per_mol": 20, "delta_g_kj_per_mol": 18}
{"reaction": "C#CCC=NC(=O)CB(O)O + ClCl -> C#CCC=NC(=O)C(Cl)B(O)O + Cl", "reaction_enthalpy_kj_per_mol": -98, "delta_g_kj_per_mol": -94}
{"reaction": "C#CCC=NC(=O)CB(O)O + [H][H] -> C=CCC=NC(=O)CB(O)O", "reaction_enthalpy_kj_per_mol": -173, "delta_g_kj_per_mol": -137}
{"reaction": "C#CCC=NC(=O)CB(O)O + [H][H] -> C#CCCNC(=O)CB(O)O", "reaction_enthalpy_kj_per_mol": -155, "delta_g_kj_per_mol": -117}
{"reaction": "C#CCC=NC(=O)CB(O)O + C -> C#CCC + C=NC(=O)CB(O)O", "reaction_enthalpy_kj_per_mol": 30, "delta_g_kj_per_mol": 20}
{"reaction": "C#CCC=NC(=O)CB(O)O + ClCl -> C#CC(Cl)C=NC(=O)CB(O)O + Cl", "reaction_enthalpy_kj_per_mol": -101, "delta_g_kj_per_mol": -99}
{"reaction": "C#CCC=NC(=O)CB(O)O + C -> C#CC + CC=NC(=O)CB(O)O", "reaction_enthalpy_kj_per_mol": -2, "delta_g_kj_per_mol": -9}
{"reaction": "C#CCC=NC(=O)CC1CC1 + [H][H] -> C#CCCNC(=O)CC1CC1", "reaction_enthalpy_kj_per_mol": -151, "delta_g_kj_per_mol": -111}
{"reaction": "C#CCC=NC(=O)CC1CC1 + [H][H] -> C=CCC=NC(=O)CC1CC1", "reaction_enthalpy_kj_per_mol": -171, "delta_g_kj_per_mol": -135}
{"reaction": "C#CCC=NC(=O)CC1CC1 + ClCl -> C#CCC=NC(=O)C(Cl)C1CC1 + Cl", "reaction_enthalpy_kj_per_mol": -115, "delta_g_kj_per_mol": -111}
{"reaction": "C#CCC=NC(=O)CC1CC1 + [H][H] -> C#CCC=NC(=O)CCCC", "reaction_enthalpy_kj_per_mol": -154, "delta_g_kj_per_mol": -121}
{"reaction": "C#CCC=NC(=O)CC1CC1 + ClCl -> C#CCC=NC(=O)CC1CC1Cl + Cl", "reaction_enthalpy_kj_per_mol": -117, "delta_g_kj_per_mol": -114}
{"reaction": "C#CCC=NC(=O)CC1CC1 + C -> C#CCC + C=NC(=O)CC1CC1", "reaction_enthalpy_kj_per_mol": 31, "delta_g_kj_per_mol": 22}
{"reaction": "C#CCC=NC(=O)CC1CC1 + C -> C#C + CCC=NC(=O)CC1CC1", "reaction_enthalpy_kj_per_mol": 20, "delta_g_kj_per_mol": 20}
{"reaction": "C#CCC=NC(=O)CC1CC1 + [H][H] -> C#CCC=NC(=O)CC(C)C", "reaction_enthalpy_kj_per_mol": -161, "delta_g_kj_per_mol": -126}